## Bond strengths (calculated, gas phase, 298.15 K, machine-learned potential, ±0.4 kcal/mol)

### CN=C(C)NC(C)=O

bond: radicals formed, bond dissociation enthalpy (kcal/mol)
N-H: CN=C(C)[N]C(C)=O + [H], 101.5
C-H: [CH2]C(=O)NC(C)=NC + [H], 98.2
C-N: C[C]=NC + CC([NH])=O, 98.1
C-H: [CH2]C(=NC)NC(C)=O + [H], 92.7
C-C: CN=[C]NC(C)=O + [CH3], 89.1
C-H: [CH2]N=C(C)NC(C)=O + [H], 87.2
C-C: CN=C(C)N[C]=O + [CH3], 87.1
C-N: CN=C(C)[NH] + C[C]=O, 87.0
C-N: [CH3] + CC(=[N])NC(C)=O, 77.3

### CN=C(C)S

C-H: [CH2]C(S)=NC + [H], 93.9
C-H: [CH2]N=C(C)S + [H], 88.3
C-C: CN=[C]S + [CH3], 88.2
S-H: CN=C(C)[S] + [H], 88.0
C-S: C[C]=NC + [SH], 76.6
C-N: [CH3] + CC(=[N])S, 75.5